## Conformers (computed, gas phase, atoms numbered as in the SMILES, hydrogens last, from a machine-learned potential, ±0.1 kcal/mol)

### C=C[C@@H](N/C=C\C(=O)OC)C(=O)OC

{"conformer": "1", "shape": "C1-C2-C3-N4 -3°; C2-C3-N4-C5 -79°; C3-N4-C5-C6 170°; C5-C6-C7-O8 -1°; C6-C7-O9-C10 180°; hydrogen bond N4-H···O8 2.01 Å", "relative_energy_kcal_per_mol": 0.00}
{"conformer": "2", "shape": "C1-C2-C3-N4 -3°; C2-C3-N4-C5 -81°; C3-N4-C5-C6 167°; C5-C6-C7-O8 0°; C6-C7-O9-C10 180°; hydrogen bond N4-H···O8 1.98 Å", "relative_energy_kcal_per_mol": 0.35}
{"conformer": "3", "shape": "C1-C2-C3-N4 125°; C2-C3-N4-C5 -68°; C3-N4-C5-C6 172°; C5-C6-C7-O8 1°; C6-C7-O9-C10 -180°; hydrogen bond N4-H···O8 2.01 Å", "relative_energy_kcal_per_mol": 0.84}
{"conformer": "4", "shape": "C1-C2-C3-N4 132°; C2-C3-N4-C5 -145°; C3-N4-C5-C6 -167°; C5-C6-C7-O8 0°; C6-C7-O9-C10 -180°; hydrogen bond N4-H···O8 1.96 Å", "relative_energy_kcal_per_mol": 1.76}
{"conformer": "5", "shape": "C1-C2-C3-N4 117°; C2-C3-N4-C5 -53°; C3-N4-C5-C6 -166°; C5-C6-C7-O8 0°; C6-C7-O9-C10 -179°; hydrogen bond N4-H···O8 1.97 Å", "relative_energy_kcal_per_mol": 2.05}

### NN[C@@H]1SCO[C@@]23CCO[C@@H]2[C@@H](C(=O)c2nn[nH]n2)CN[C@H]13

{"conformer": "1", "shape": "H23-N1-N2-C3 166°; N1-N2-C3-S4 -76°; C11-C12-C13-O14 86°; C12-C13-C15-N16 171°; N2 on C3 axial; C8 on C7 axial; C11 on C7 equatorial; N21 on C22 equatorial; O6 on C7 equatorial; C8 on C7 axial; O10 on C11 equatorial; C13 on C12 equatorial; C3 on C22 equatorial", "relative_energy_kcal_per_mol": 0.00}
{"conformer": "2", "shape": "H23-N1-N2-C3 -79°; N1-N2-C3-S4 -160°; C11-C12-C13-O14 51°; C12-C13-C15-N16 -176°; N2 on C3 axial; C8 on C7 axial; C11 on C7 equatorial; N21 on C22 equatorial; O6 on C7 equatorial; C8 on C7 axial; O10 on C11 equatorial; C13 on C12 equatorial; C3 on C22 equatorial; hydrogen bond N1-H···N21 2.29 Å", "relative_energy_kcal_per_mol": 1.26}
{"conformer": "3", "shape": "H23-N1-N2-C3 -155°; N1-N2-C3-S4 -72°; C11-C12-C13-O14 85°; C12-C13-C15-N16 -10°", "relative_energy_kcal_per_mol": 1.27}
{"conformer": "4", "shape": "H23-N1-N2-C3 -79°; N1-N2-C3-S4 -69°; C11-C12-C13-O14 65°; C12-C13-C15-N16 -5°", "relative_energy_kcal_per_mol": 1.34}
{"conformer": "5", "shape": "H23-N1-N2-C3 -79°; N1-N2-C3-S4 -70°; C11-C12-C13-O14 67°; C12-C13-C15-N16 177°", "relative_energy_kcal_per_mol": 2.27}